Calculated positions (Å), relaxed positions (Å), forces (eV/Å, ±0.009) and work on the way back, half of force times distance (eV), distorted molecules. Atoms in the order of the SMILES, hydrogens last

# C=C(C)[C@@H]1C[C@H]1/C=C\S

atom x y z x0 y0 z0 Fx Fy Fz work
C1 -1.178 -0.143 -2.532 -1.096 -0.187 -2.589 0.543 -2.847 0.309 0.076
C2 -0.167 0.189 -1.725 -0.171 0.266 -1.741 0.180 2.570 -1.192 0.108
C3 0.280 1.643 -1.797 0.287 1.695 -1.740 -0.333 1.726 2.320 0.110
C4 0.586 -0.658 -0.790 0.469 -0.591 -0.712 -1.822 0.681 1.326 0.181
C5 -0.100 -1.828 -0.235 -0.155 -1.849 -0.205 -3.596 1.027 -1.192 0.070
C6 -0.246 -0.707 0.723 -0.142 -0.627 0.682 4.207 -0.175 0.541 0.201
C7 0.775 -0.675 1.913 0.736 -0.587 1.859 -6.992 5.470 -0.926 0.402
C8 0.718 0.247 2.910 0.548 0.178 2.939 -4.337 -0.677 -4.344 0.329
S9 -0.783 1.230 3.034 -0.787 1.317 3.082 0.622 0.365 1.291 0.046
H10 -1.374 -1.226 -2.581 -1.407 -1.222 -2.590 -0.423 0.520 -0.021 0.008
H11 -1.661 0.440 -3.283 -1.561 0.475 -3.308 -0.068 0.719 0.054 0.009
H12 0.026 2.231 -0.780 0.090 2.156 -0.770 1.003 -1.513 -1.816 0.080
H13 1.348 1.711 -2.018 1.364 1.752 -1.906 0.022 0.039 0.423 0.025
H14 -0.199 2.326 -2.510 -0.214 2.275 -2.512 -0.255 -0.873 -0.284 0.024
H15 1.660 -0.491 -0.686 1.553 -0.565 -0.713 -0.464 -0.224 -0.001 0.033
H16 -1.067 -2.209 -0.663 -1.110 -2.147 -0.612 1.047 0.840 -0.028 0.003
H17 0.394 -2.639 0.053 0.502 -2.662 0.067 2.495 -3.009 1.337 0.179
H18 -1.135 -0.129 0.765 -1.087 -0.107 0.772 -0.487 0.329 -0.034 -0.008
H19 1.536 -1.234 1.863 1.616 -1.221 1.838 5.609 -4.490 -0.484 0.201
H20 1.185 0.144 3.759 1.246 0.158 3.761 3.052 -0.214 4.084 0.096
H21 -0.688 1.517 4.397 -0.683 1.495 4.401 -0.002 -0.263 -1.360 0.000

Sum of the work: 2.172 eV. Energy above the relaxed shape: 2.226 eV

# NC(=S)Cc1ccc(C(F)(F)F)cc1

atom x y z x0 y0 z0 Fx Fy Fz work
N1 2.768 1.027 0.377 2.769 1.018 0.363 -0.369 -1.926 -1.157 0.017
C2 2.107 2.111 0.764 2.109 2.116 0.757 -0.063 0.215 0.184 0.000
S3 2.806 3.238 1.721 2.783 3.269 1.715 0.073 0.386 0.296 0.004
C4 0.701 2.281 0.233 0.701 2.253 0.204 0.718 -1.241 -1.611 0.041
C5 -0.016 0.981 -0.003 -0.017 0.945 0.005 -0.645 -1.098 0.593 0.022
C6 -0.187 0.400 -1.254 -0.205 0.412 -1.267 -0.254 0.167 -0.766 0.008
C7 -0.856 -0.841 -1.418 -0.841 -0.814 -1.441 0.892 1.187 -0.991 0.034
C8 -1.300 -1.520 -0.310 -1.290 -1.514 -0.331 -0.128 -0.402 -0.993 0.009
C9 -1.999 -2.820 -0.492 -2.004 -2.823 -0.487 -1.311 -0.188 1.176 0.006
F10 -1.583 -3.732 0.400 -1.564 -3.732 0.392 0.007 0.070 -0.075 0.000
F11 -1.836 -3.327 -1.689 -1.848 -3.342 -1.708 -0.007 -0.248 -0.650 0.008
F12 -3.361 -2.699 -0.279 -3.321 -2.694 -0.279 1.222 0.001 -0.291 0.024
C13 -1.105 -0.996 0.944 -1.110 -0.995 0.950 -0.398 0.277 0.876 0.004
C14 -0.525 0.242 1.096 -0.477 0.227 1.112 0.889 0.449 -0.449 0.014
H15 2.326 0.260 -0.181 2.308 0.291 -0.157 0.542 1.269 0.887 0.025
H16 3.697 0.874 0.731 3.708 0.877 0.690 -0.041 0.101 -0.031 0.001
H17 0.177 2.879 0.918 0.151 2.901 0.880 -0.671 0.978 0.596 0.008
H18 0.811 2.747 -0.761 0.786 2.779 -0.749 -0.149 0.320 0.511 0.010
H19 0.135 0.952 -2.156 0.140 0.962 -2.133 -0.110 -0.441 0.566 0.004
H20 -0.957 -1.209 -2.449 -0.986 -1.220 -2.431 -0.131 -0.017 0.754 0.009
H21 -1.471 -1.536 1.803 -1.462 -1.545 1.811 0.073 -0.022 0.101 0.001
H22 -0.337 0.628 2.076 -0.332 0.631 2.106 -0.141 0.163 0.476 0.007

Sum of the work: 0.257 eV. Energy above the relaxed shape: 0.258 eV

# S/C=C\C=C/Cl

atom x y z x0 y0 z0 Fx Fy Fz work
S1 1.847 -0.871 -1.463 1.847 -0.871 -1.463 -0.006 -0.008 0.000 0.000
C2 1.369 0.499 -0.478 1.369 0.499 -0.478 0.014 0.028 0.006 0.000
C3 0.204 0.570 0.189 0.204 0.570 0.189 -0.059 -0.031 0.019 0.000
C4 -0.799 -0.469 0.184 -0.799 -0.469 0.184 0.225 -0.433 -0.363 0.000
C5 -1.967 -0.430 0.835 -1.967 -0.430 0.835 1.026 -2.966 -2.121 0.000
Cl6 -2.428 0.796 1.732 -2.467 0.902 1.809 -1.446 3.641 2.705 0.325
H7 3.034 -0.378 -1.819 3.034 -0.378 -1.819 -0.003 0.002 0.001 0.000
H8 2.074 1.315 -0.430 2.074 1.315 -0.430 0.002 -0.004 -0.002 0.000
H9 0.004 1.461 0.766 0.004 1.461 0.766 0.033 0.010 -0.010 0.000
H10 -0.611 -1.367 -0.394 -0.611 -1.367 -0.394 0.063 0.029 -0.012 0.000
H11 -2.687 -1.230 0.801 -2.687 -1.230 0.801 0.150 -0.268 -0.220 0.000

Sum of the work: 0.325 eV. Energy above the relaxed shape: 0.290 eV